A relaxed molecule, calculated positions (Å). Atoms in the order of the SMILES, hydrogens last

CC(=O)O/N=C\c1ccc(C#N)cc1:

atom  x (Å)   y (Å)   z (Å)
C1    2.521   -3.342  1.171
C2    1.110   -3.112  0.729
O3    0.269   -3.950  0.604
O4    0.731   -1.817  0.438
N5    1.758   -0.879  0.595
C6    1.372   0.313   0.323
C7    0.092   0.884   -0.109
C8    -1.094  0.170   -0.337
C9    -2.239  0.839   -0.739
C10   -2.224  2.223   -0.916
C11   -3.416  2.907   -1.327
N12   -4.378  3.462   -1.657
C13   -1.051  2.946   -0.694
C14   0.091   2.273   -0.296
H15   2.730   -2.778  2.076
H16   2.638   -4.405  1.347
H17   3.220   -2.998  0.412
H18   2.181   1.024   0.450
H19   -1.121  -0.896  -0.201
H20   -3.152  0.289   -0.914
H21   -1.043  4.016   -0.833
H22   1.002   2.831   -0.124

N5=C6 Z: O4 and C7 on the same side